Reaction enthalpies from bond strengths, computed (gas phase, 298.15 K, bond dissociation enthalpies in kJ/mol, ±1.9 kJ/mol):

N#CCC=CCCN + hydrogen fluoride, F -> NCF + CC=CCC#N: ΔH 15.2 kJ/mol
  broken: C-C in N#CCC=CCCN 288.4, F-H in hydrogen fluoride, F 570.3
  formed: C-F in NCF 475.2, C-H in CC=CCC#N 368.3

CC(=C=O)CN + hydrogen, [H][H] -> CC(C)=C=O + ammonia, N: ΔH -77.6 kJ/mol
  broken: C-N in CC(=C=O)CN 311.7, H-H in hydrogen, [H][H] 435.4
  formed: C-H in CC(C)=C=O 376.1, N-H in ammonia, N 448.6